Distorted molecules, calculated positions (Å), displacements from the relaxed shape (Å), forces (eV/Å, ±0.009) and work on the way back, half of force times distance (eV). Atoms in the order of the SMILES, hydrogens last

C=C[C@@H](C[C@H](C=C)P(C)C)C1CC1:

{"atoms": ["C", "C", "C", "C", "C", "C", "C", "P", "C", "C", "C", "C", "C", "H", "H", "H", "H", "H", "H", "H", "H", "H", "H", "H", "H", "H", "H", "H", "H", "H", "H", "H", "H", "H"],
 "positions": [[0.404, 1.183, -2.66], [0.848, 1.306, -1.458], [-0.128, 1.35, -0.053], [0.411, 0.269, 0.668], [-0.183, -1.121, 0.192], [-1.818, -1.041, 0.011], [-2.297, -1.483, -1.118], [0.112, -2.648, 1.403], [1.859, -2.505, 1.303], [-0.258, -3.967, 0.418], [0.451, 2.732, 0.468], [-0.465, 3.401, 1.4], [-0.211, 4.062, 0.012], [0.951, 1.078, -3.605], [-0.714, 1.078, -2.75], [1.961, 1.221, -1.397], [-0.856, 1.441, -0.456], [-0.115, 0.4, 1.901], [1.372, 0.114, 0.949], [0.23, -1.275, -0.712], [-2.308, -0.759, 0.923], [-1.838, -1.615, -2.065], [-3.412, -1.32, -1.198], [2.352, -2.45, 0.363], [2.395, -1.653, 1.863], [2.34, -3.481, 1.779], [-0.008, -4.779, 0.895], [0.408, -3.805, -0.565], [-1.173, -4.069, 0.091], [1.542, 2.762, 0.799], [-0.109, 3.82, 2.246], [-1.508, 2.924, 1.45], [0.396, 4.912, 0.04], [-0.845, 3.997, -0.853]],
 "displacements": [[0.068, 0.053, 0.003], [-0.019, 0.088, -0.013], [-0.212, -0.054, 0.127], [0.124, 0.042, -0.112], [0.033, -0.011, -0.035], [-0.127, 0.028, 0.024], [-0.012, -0.108, 0.049], [-0.044, -0.162, -0.025], [-0.132, 0.007, -0.003], [-0.058, -0.047, 0.08], [-0.018, 0.032, -0.029], [0.072, 0.008, 0.032], [-0.059, 0.079, -0.024], [-0.001, 0.068, -0.063], [0.023, -0.098, 0.056], [0.013, 0.061, -0.066], [0.122, -0.021, -0.013], [0.113, -0.047, 0.181], [0.019, -0.04, -0.067], [-0.064, 0.059, 0.003], [-0.006, 0.016, 0.085], [-0.133, 0.052, -0.032], [-0.052, 0.018, 0.076], [0.021, 0.012, 0.094], [-0.032, 0.034, -0.003], [-0.012, -0.041, 0.03], [-0.108, 0.058, 0.05], [0.074, 0.043, 0.046], [0.096, -0.095, -0.048], [0.04, 0.008, -0.021], [0.082, -0.069, -0.016], [0.007, -0.014, 0.001], [-0.057, 0.036, 0.006], [0.025, 0.08, -0.085]],
 "forces": [[-3.398, -0.649, -2.772], [1.354, -0.566, 2.894], [21.628, 3.098, 2.829], [-6.439, -4.102, 5.854], [-3.743, 0.866, 4.007], [5.446, -0.379, 0.995], [-4.261, 1.313, -0.67], [-1.142, 5.461, 1.749], [4.066, -1.457, 2.558], [4.563, 2.589, -5.415], [0.02, -0.509, 0.468], [-3.808, -1.223, -3.188], [0.661, -2.364, 1.314], [0.07, 0.165, 0.698], [1.073, 0.301, -0.329], [-0.853, 0.459, 0.86], [-16.748, 1.238, -7.408], [1.314, -0.412, -2.942], [3.214, 0.587, -0.063], [1.339, -1.127, -3.323], [-0.628, 0.036, -0.048], [0.937, -0.457, -0.219], [1.014, -0.741, -0.161], [-0.123, -0.095, -1.442], [-1.434, -1.161, -0.335], [-0.878, 1.811, -0.716], [1.633, -4.59, 2.29], [-1.26, -0.963, 1.786], [-4.923, -0.072, -1.364], [-1.552, -0.291, -0.862], [0.858, 1.571, 2.425], [1.727, 0.736, 0.345], [0.886, 1.012, -0.077], [-0.614, -0.088, 0.259]],
 "work": [[0.137], [0.057], [2.197], [0.813], [0.137], [0.339], [0.062], [0.439], [0.277], [0.41], [0.015], [0.193], [0.129], [0.016], [0.012], [0.02], [0.986], [0.182], [-0.021], [0.081], [0.0], [0.071], [0.039], [0.07], [-0.004], [0.043], [0.164], [0.026], [0.2], [0.023], [0.038], [-0.001], [0.007], [0.022]]}

Sum of the work: 7.179 eV. Energy above the relaxed shape: 7.227 eV

ClCC[C@@H](Cl)C1CC1:

{"atoms": ["Cl", "C", "C", "C", "Cl", "C", "C", "C", "H", "H", "H", "H", "H", "H", "H", "H", "H", "H"],
 "positions": [[0.608, -1.581, 2.835], [0.719, -2.281, 1.161], [0.027, -1.417, 0.156], [0.582, 0.011, 0.016], [2.271, -0.115, -0.603], [-0.25, 0.794, -0.954], [-1.404, 1.539, -0.375], [-0.198, 2.314, -0.836], [0.313, -3.271, 1.232], [1.803, -2.324, 0.958], [0.054, -1.893, -0.829], [-1.037, -1.334, 0.458], [0.568, 0.458, 0.976], [-0.334, 0.379, -1.943], [-1.606, 1.492, 0.719], [-2.304, 1.634, -0.991], [0.462, 2.707, -0.118], [-0.277, 2.858, -1.722]],
 "displacements": [[0.014, 0.001, 0.024], [-0.016, -0.007, -0.005], [0.017, 0.004, 0.007], [0.019, 0.028, 0.025], [0.0, -0.007, -0.011], [-0.005, -0.019, -0.001], [0.015, -0.025, 0.012], [-0.007, 0.01, 0.003], [0.008, -0.001, 0.016], [0.008, 0.019, 0.011], [0.002, 0.036, -0.012], [0.004, -0.003, 0.024], [-0.056, -0.018, 0.016], [0.022, -0.018, 0.003], [-0.013, 0.006, 0.042], [0.006, -0.004, -0.001], [0.004, -0.006, -0.039], [-0.026, -0.026, 0.025]],
 "forces": [[-0.096, -0.128, -0.394], [1.377, 0.444, 0.456], [-0.903, 0.475, -0.007], [-0.559, -1.412, -1.266], [-0.022, 0.196, 0.259], [0.503, 0.68, 0.564], [-0.919, 0.454, 0.566], [-0.521, -1.7, 0.279], [-0.217, -0.343, -0.056], [-0.568, -0.131, 0.08], [0.051, -0.069, 0.119], [0.456, 0.07, -0.26], [0.412, 0.664, 0.841], [-0.086, -0.103, -0.107], [0.261, -0.108, -1.028], [0.369, -0.1, 0.345], [0.602, 0.366, 0.775], [-0.14, 0.746, -1.166]],
 "work": [[0.005], [0.014], [0.007], [0.041], [0.002], [0.008], [0.009], [0.006], [0.001], [0.003], [0.002], [0.002], [0.011], [0.0], [0.024], [-0.001], [0.015], [0.022]]}

Sum of the work: 0.172 eV. Energy above the relaxed shape: 0.172 eV